## Deprotonation enthalpies (calculated, isolated molecules, 298.15 K, ±0.5 kcal/mol)

### C=Cc1ncccc1C(N)=O

ion formed: atom; deprotonation enthalpy (kcal/mol)
- C=Cc1ncccc1C([NH-])=O: N; 349.3

### C=Cc1ncccc1CN

- C=Cc1ncccc1C[NH-]: N; 383.3